**Enthalpies of isomers of C10H15N2OP, calculated (gas phase, 298.15 K, machine-learned potential, ±3 kJ/mol)**

| isomer | relative enthalpy (kJ/mol) |
| --- | --- |
| C[P@](CCCO)[C@H]1Cc2cnncc21 | 355.4 |
| CC(=O)c1ncc([C@H](C)P(C)C)cn1 | 125.9 |
| CCC(=O)Nc1ccc(P(C)C)nc1 | 71.3 |
| CP(C)NC(=O)NCc1ccccc1 | 0.0 |